## Isomers, calculated (gas phase, 298.15 K)

### C7H7F3O2 (±0.2 kcal/mol)

| isomer | ΔH relative to the lowest isomer listed (kcal/mol) |
| --- | --- |
| C#CC[C@H](O)/C=C\OC(F)(F)F | 0.4 |
| C#CC[C@H](O)/C=C/OC(F)(F)F | 0.0 |

### C11H20BrF2N3S3 (±0.3 kcal/mol)

| isomer | ΔH relative to the lowest isomer listed (kcal/mol) |
| --- | --- |
| NN[C@H]1C[C@]2(Br)SCSCC[C@@H]2NC[C@H](S)[C@H]1C(F)F | 2.1 |
| NN[C@H]1C[C@]2(Br)SCSCC[C@@H]2NC[C@@H](S)[C@@H]1C(F)F | 1.9 |
| NN[C@H]1C[C@@]2(Br)SCSCC[C@H]2NC[C@H](S)[C@H]1C(F)F | 1.5 |
| NN[C@H]1C[C@]2(Br)SCSCC[C@H]2NC[C@H](S)[C@@H]1C(F)F | 0.0 |

### C3H5F3N2OS (±0.5 kcal/mol)

| isomer | ΔH relative to the lowest isomer listed (kcal/mol) |
| --- | --- |
| CONC(=S)NC(F)(F)F | 51.0 |
| CNC(=S)NOC(F)(F)F | 41.3 |
| CSNC(=O)NC(F)(F)F | 0.0 |

### C8H11N3 (±0.5 kcal/mol)

| isomer | ΔH relative to the lowest isomer listed (kcal/mol) |
| --- | --- |
| C=Cc1ccnnc1N(C)C | 32.4 |
| Cc1nnc2c(n1)CCCC2 | 0.0 |

### C8H13O2P (±0.5 kcal/mol)

| isomer | ΔH relative to the lowest isomer listed (kcal/mol) |
| --- | --- |
| COCc1ccc(P(C)C)o1 | 8.4 |
| C#CCC[C@H](C(=O)O)P(C)C | 4.9 |
| CP(C)C=C=CCCC(=O)O | 2.4 |
| CP(C)[C@H]1C=C(CC(=O)O)C1 | 0.0 |

### C15H15FN2O3 (±0.3 kcal/mol)

| isomer | ΔH relative to the lowest isomer listed (kcal/mol) |
| --- | --- |
| CN(C)COC(=O)c1ccc(F)c2ccc(/C=N\O)cc12 | 2.9 |
| CN(C)COC(=O)c1ccc(F)c2ccc(/C=N/O)cc12 | 0.0 |

### C8H10F3NOS (±0.2 kcal/mol)

| isomer | ΔH relative to the lowest isomer listed (kcal/mol) |
| --- | --- |
| CC[C@H]1O[C@H](C#N)C[C@H](C(F)(F)F)S1 | 3.6 |
| CC[C@H]1O[C@@H](C#N)C[C@@H](C(F)(F)F)S1 | 1.3 |
| CC[C@H]1O[C@@H](C#N)C[C@H](C(F)(F)F)S1 | 0.7 |
| CC[C@H]1O[C@H](C#N)C[C@@H](C(F)(F)F)S1 | 0.0 |

### C11H16F2N4O4S2 (±0.3 kcal/mol)

| isomer | ΔH relative to the lowest isomer listed (kcal/mol) |
| --- | --- |
| NS(=O)(=O)[C@H]1CCSC[C@@H]1Oc1nncnc1[C@H](CO)C(F)F | 5.2 |
| NS(=O)(=O)[C@H]1CCSC[C@@H]1Oc1nncnc1[C@@H](CO)C(F)F | 3.6 |
| NS(=O)(=O)[C@H]1CCSC[C@H]1Oc1nncnc1[C@H](CO)C(F)F | 3.0 |
| NS(=O)(=O)[C@H]1CCSC[C@H]1Oc1nncnc1[C@@H](CO)C(F)F | 0.0 |